# Computed reaction enthalpies from bond strengths (isolated molecules, 298.15 K, bond dissociation enthalpies in kJ/mol, from a machine-learned potential, ±2 kJ/mol)

[SiH3]OCc1ccncc1 + CCl → C + [SiH3]OCc1ccnc(Cl)c1; broken H-C in [SiH3]OCc1ccncc1 448.8, C-Cl in CCl 349.7; formed H-C in C 438.0, C-Cl in [SiH3]OCc1ccnc(Cl)c1 389.2; ΔH 798.5 - 827.2 = -28.7 kJ/mol